Enthalpies of homolysis of CN(C)C1NCCC1S, calculated (gas phase, 298.15 K, machine-learned potential, ±0.02 eV):

bond  radicals formed                            enthalpy of homolysis (eV)
C-N   [CH3] (methyl radical) + C[N]C1NCCC1S      3.402
C-N   C[N]C + SC1[CH]NCC1                        3.158
C-S   CN(C)C1[CH]CCN1 + [SH] (sulfanyl radical)  3.229
C-H   [CH2]N(C)C1NCCC1S + [H] (hydrogen atom)    4.080
C-H   CN(C)[C]1NCCC1S + [H] (hydrogen atom)      3.797
N-H   CN(C)C1[N]CCC1S + [H] (hydrogen atom)      4.035
C-H   CN(C)C1N[CH]CC1S + [H] (hydrogen atom)     3.976
C-H   CN(C)C1NC[CH]C1S + [H] (hydrogen atom)     4.205
C-H   CN(C)C1NCC[C]1S + [H] (hydrogen atom)      3.888
S-H   CN(C)C1NCCC1[S] + [H] (hydrogen atom)      3.794